# Conformers, computed (gas phase, atoms numbered as in the SMILES, hydrogens last, ±0.1 kcal/mol)

## CC(=O)OCC(=O)/C=C/O

{"conformer": "1", "shape": "C1-C2-O4-C5 173°; C2-O4-C5-C6 -74°; O4-C5-C6-O7 -2°; C5-C6-C8-C9 -180°; C8-C9-O10-H18 0°", "energy_above_the_lowest_kcal_per_mol": 0.00}
{"conformer": "2", "shape": "C1-C2-O4-C5 172°; C2-O4-C5-C6 -75°; O4-C5-C6-O7 -1°; C5-C6-C8-C9 -179°; C8-C9-O10-H18 -179°", "energy_above_the_lowest_kcal_per_mol": 0.43}
{"conformer": "3", "shape": "C1-C2-O4-C5 179°; C2-O4-C5-C6 75°; O4-C5-C6-O7 -166°; C5-C6-C8-C9 -178°; C8-C9-O10-H18 0°", "energy_above_the_lowest_kcal_per_mol": 0.83}
{"conformer": "4", "shape": "C1-C2-O4-C5 -178°; C2-O4-C5-C6 -176°; O4-C5-C6-O7 -168°; C5-C6-C8-C9 178°; C8-C9-O10-H18 0°", "energy_above_the_lowest_kcal_per_mol": 1.07}
{"conformer": "5", "shape": "C1-C2-O4-C5 -180°; C2-O4-C5-C6 73°; O4-C5-C6-O7 -165°; C5-C6-C8-C9 -176°; C8-C9-O10-H18 -179°", "energy_above_the_lowest_kcal_per_mol": 1.26}

## CC(C)(C)/C(O)=C/C(=O)CC#N

{"conformer": "1", "shape": "C1-C2-C5-O6 178°; C2-C5-O6-H22 179°; C5-C7-C8-O9 -1°; C7-C8-C10-C11 3°; hydrogen bond O6-H···O9 1.63 Å", "energy_above_the_lowest_kcal_per_mol": 0.00}
{"conformer": "2", "shape": "C1-C2-C5-O6 -58°; C2-C5-O6-H22 -180°; C5-C7-C8-O9 0°; C7-C8-C10-C11 -180°; hydrogen bond O6-H···O9 1.66 Å", "energy_above_the_lowest_kcal_per_mol": 1.65}
{"conformer": "3", "shape": "C1-C2-C5-O6 -180°; C2-C5-O6-H22 179°; C5-C7-C8-O9 0°; C7-C8-C10-C11 -129°; hydrogen bond O6-H···O9 1.63 Å", "energy_above_the_lowest_kcal_per_mol": 2.18}

## CC(C)(C)/C(O)=C\C(=O)CC#N

{"conformer": "1", "shape": "C1-C2-C5-O6 -119°; C2-C5-O6-H22 180°; C5-C7-C8-O9 0°; C7-C8-C10-C11 14°", "energy_above_the_lowest_kcal_per_mol": 0.00}
{"conformer": "2", "shape": "C1-C2-C5-O6 120°; C2-C5-O6-H22 -180°; C5-C7-C8-O9 -1°; C7-C8-C10-C11 -29°", "energy_above_the_lowest_kcal_per_mol": 0.03}
{"conformer": "3", "shape": "C1-C2-C5-O6 120°; C2-C5-O6-H22 -1°; C5-C7-C8-O9 -1°; C7-C8-C10-C11 -44°", "energy_above_the_lowest_kcal_per_mol": 1.12}
{"conformer": "4", "shape": "C1-C2-C5-O6 -3°; C2-C5-O6-H22 2°; C5-C7-C8-O9 4°; C7-C8-C10-C11 50°", "energy_above_the_lowest_kcal_per_mol": 1.14}

## CC(C)(C)/C(O)=C/C(=O)CCF

{"conformer": "1", "shape": "C1-C2-C5-O6 -59°; C2-C5-O6-H22 -180°; C5-C7-C8-O9 0°; C7-C8-C10-C11 180°; C8-C10-C11-F12 180°; hydrogen bond O6-H···O9 1.64 Å", "energy_above_the_lowest_kcal_per_mol": 0.00}
{"conformer": "2", "shape": "C1-C2-C5-O6 -179°; C2-C5-O6-H22 179°; C5-C7-C8-O9 0°; C7-C8-C10-C11 -118°; C8-C10-C11-F12 67°; hydrogen bond O6-H···O9 1.62 Å", "energy_above_the_lowest_kcal_per_mol": 0.13}
{"conformer": "3", "shape": "C1-C2-C5-O6 -178°; C2-C5-O6-H22 179°; C5-C7-C8-O9 0°; C7-C8-C10-C11 -86°; C8-C10-C11-F12 69°; hydrogen bond O6-H···O9 1.63 Å", "energy_above_the_lowest_kcal_per_mol": 0.54}
{"conformer": "4", "shape": "C1-C2-C5-O6 -60°; C2-C5-O6-H22 180°; C5-C7-C8-O9 -2°; C7-C8-C10-C11 -60°; C8-C10-C11-F12 -60°; hydrogen bond O6-H···O9 1.63 Å", "energy_above_the_lowest_kcal_per_mol": 1.33}

## CC(C)(C)/C(O)=C\C(=O)CCF

{"conformer": "1", "shape": "C1-C2-C5-O6 -120°; C2-C5-O6-H22 -179°; C5-C7-C8-O9 1°; C7-C8-C10-C11 -136°; C8-C10-C11-F12 70°", "energy_above_the_lowest_kcal_per_mol": 0.00}
{"conformer": "2", "shape": "C1-C2-C5-O6 -1°; C2-C5-O6-H22 0°; C5-C7-C8-O9 1°; C7-C8-C10-C11 177°; C8-C10-C11-F12 180°", "energy_above_the_lowest_kcal_per_mol": 0.10}
{"conformer": "3", "shape": "C1-C2-C5-O6 -114°; C2-C5-O6-H22 178°; C5-C7-C8-O9 -6°; C7-C8-C10-C11 101°; C8-C10-C11-F12 -67°", "energy_above_the_lowest_kcal_per_mol": 0.14}
{"conformer": "4", "shape": "C1-C2-C5-O6 -118°; C2-C5-O6-H22 1°; C5-C7-C8-O9 -1°; C7-C8-C10-C11 143°; C8-C10-C11-F12 -71°", "energy_above_the_lowest_kcal_per_mol": 0.55}

## CC(C)(C)/C(O)=C/C(=O)COc1ccccc1

{"conformer": "1", "shape": "C1-C2-C5-O6 178°; C2-C5-O6-H27 180°; C5-C7-C8-O9 -2°; C7-C8-C10-O11 -19°; C8-C10-O11-C12 -72°; hydrogen bond O6-H···O9 1.64 Å", "energy_above_the_lowest_kcal_per_mol": 0.00}
{"conformer": "2", "shape": "C1-C2-C5-O6 -179°; C2-C5-O6-H27 -180°; C5-C7-C8-O9 -2°; C7-C8-C10-O11 -17°; C8-C10-O11-C12 -73°; hydrogen bond O6-H···O9 1.64 Å", "energy_above_the_lowest_kcal_per_mol": 0.00}
{"conformer": "3", "shape": "C1-C2-C5-O6 -61°; C2-C5-O6-H27 179°; C5-C7-C8-O9 -3°; C7-C8-C10-O11 -18°; C8-C10-O11-C12 -70°; hydrogen bond O6-H···O9 1.64 Å", "energy_above_the_lowest_kcal_per_mol": 0.02}
{"conformer": "4", "shape": "C1-C2-C5-O6 -179°; C2-C5-O6-H27 -180°; C5-C7-C8-O9 0°; C7-C8-C10-O11 -2°; C8-C10-O11-C12 180°; hydrogen bond O6-H···O9 1.62 Å", "energy_above_the_lowest_kcal_per_mol": 0.87}